Conformers, computed (gas phase, atoms numbered as in the SMILES, hydrogens last, ±0.1 kcal/mol)

NC(=O)c1cccc2ncnc(C(F)F)c12:

conformer: shape | ΔE (kcal/mol)
1: H17-N1-C2-O3 -11°; N1-C2-C4-C5 48°; N11-C12-C13-F14 -17° | 0.00
2: H17-N1-C2-O3 -16°; N1-C2-C4-C5 121°; N11-C12-C13-F14 147° | 3.20
3: H17-N1-C2-O3 -172°; N1-C2-C4-C5 55°; N11-C12-C13-F14 -59° | 3.87
4: H17-N1-C2-O3 154°; N1-C2-C4-C5 130°; N11-C12-C13-F14 143° | 4.31

CC[C@@H]1CCNC[C@@H]1OC:

1: C1-C2-C3-C4 -179°; C7-C8-O9-C10 79°; C2 on C3 equatorial; O9 on C8 axial | 0.00
2: C1-C2-C3-C4 -65°; C7-C8-O9-C10 79°; C2 on C3 equatorial; O9 on C8 axial | 0.38
3: C1-C2-C3-C4 -180°; C7-C8-O9-C10 59°; C2 on C3 equatorial; O9 on C8 axial | 1.17
4: C1-C2-C3-C4 -66°; C7-C8-O9-C10 58°; C2 on C3 equatorial; O9 on C8 axial | 1.63
5: C1-C2-C3-C4 -66°; C7-C8-O9-C10 170°; C2 on C3 axial; O9 on C8 equatorial | 1.88